# Calculated tautomeric equilibria (isolated molecules, 298.15 K, ±0.016 eV)

tautomer A: tautomer B; ΔH (A to B) (eV); ΔG (A to B) (eV)
- N=C(O)CSSCF: NC(=O)CSSCF; -0.545; -0.560
- NC(O)=CSSCF: NC(=O)CSSCF; -0.705; -0.729